**Bond lengths and angles (computed, isolated molecules, atoms numbered as in the SMILES, hydrogens last)**

**CN(C)CC(=O)c1cccc(C(N)=O)c1**

bond: length (Å)
- C1-N2: 1.454
- N2-C3: 1.456
- N2-C4: 1.456
- C4-C5: 1.522
- C5=O6: 1.215
- C5-C7: 1.492
- C7:C8: 1.396
- C8:C9: 1.388
- C9:C10: 1.390
- C10:C11: 1.393
- C11-C12: 1.496
- C12-N13: 1.365
- C12=O14: 1.216
- C11:C15: 1.392
- C15:C7: 1.394

angle: value (degrees)
- C1-N2-C3: 110.2
- C1-N2-C4: 109.5
- C3-N2-C4: 110.4
- N2-C4-C5: 113.3
- C4-C5-O6: 119.6
- C4-C5-C7: 119.5
- O6-C5-C7: 120.9
- C5-C7-C8: 118.6
- C5-C7-C15: 121.9
- C8-C7-C15: 119.6
- C7-C8-C9: 120.2
- C8-C9-C10: 120.1
- C9-C10-C11: 120.1
- C10-C11-C12: 117.8

**CC(=O)CC(=S)OCc1cccs1**

bond: length (Å)
- C1-C2: 1.504
- C2=O3: 1.208
- C2-C4: 1.533
- C4-C5: 1.500
- C5=S6: 1.631
- C5-O7: 1.334
- O7-C8: 1.448
- C8-C9: 1.488
- C9:C10: 1.369
- C10:C11: 1.421
- C11:C12: 1.367
- C12:S13: 1.709
- S13:C9: 1.720

angle: value (degrees)
- C1-C2-O3: 122.7
- C1-C2-C4: 117.8
- O3-C2-C4: 119.5
- C2-C4-C5: 112.6
- C4-C5-S6: 123.3
- C4-C5-O7: 110.0
- S6-C5-O7: 126.7
- C5-O7-C8: 119.1
- O7-C8-C9: 110.2
- C8-C9-C10: 128.1
- C8-C9-S13: 120.8
- C10-C9-S13: 111.0
- C9-C10-C11: 112.7
- C10-C11-C12: 112.4

**CO/C(CC=O)=N\C[N+](=O)[O-]**

bond: length (Å)
- C1-O2: 1.432
- O2-C3: 1.343
- C3-C4: 1.500
- C4-C5: 1.519
- C5=O6: 1.205
- C3=N7: 1.274
- N7-C8: 1.427
- C8-N9: 1.523
- N9=O10: 1.215
- N9-O11: 1.220

angle: value (degrees)
- C1-O2-C3: 120.1
- O2-C3-C4: 119.8
- O2-C3-N7: 121.1
- C4-C3-N7: 118.9
- C3-C4-C5: 109.1
- C4-C5-O6: 123.4
- C3-N7-C8: 116.1
- N7-C8-N9: 112.6
- C8-N9-O10: 119.4
- C8-N9-O11: 114.8
- O10-N9-O11: 125.8

**O=C(OCO)C(O)O**

bond: length (Å)
- O1=C2: 1.213
- C2-O3: 1.322
- O3-C4: 1.449
- C4-O5: 1.375
- C2-C6: 1.527
- C6-O7: 1.405
- C6-O8: 1.384

angle: value (degrees)
- O1-C2-O3: 124.9
- O1-C2-C6: 121.9
- O3-C2-C6: 113.2
- C2-O3-C4: 114.1
- O3-C4-O5: 112.3
- C2-C6-O7: 108.3
- C2-C6-O8: 109.0
- O7-C6-O8: 112.9